Calculated enthalpies of isomers of C10H10N2O3 (gas phase, 298.15 K, ±0.7 kcal/mol):

| isomer | relative enthalpy (kcal/mol) |
| --- | --- |
| O=C(O)CCOc1cncc2c[nH]cc12 | 0.0 |
| COc1cccc2noc([C@H](N)C=O)c12 | 49.8 |